# Enthalpies of isomers of C3HClF3N3O, computed (gas phase, 298.15 K, ±0.02 eV)

isomer	relative enthalpy (eV)
Oc1nc(Cl)nn1C(F)(F)F	0.000
FC(F)(F)Oc1n[nH]nc1Cl	0.722